Computed isomers of C20H31N3S (gas phase, 298.15 K, machine-learned potential, ±0.3 kcal/mol)

isomer	enthalpy above the lowest of these (kcal/mol)
C(#C[C@@H]1C[C@@H]2CNCN[C@]23CNC[C@H]13)[C@@H]1CCC[C@@H]2CSCC[C@H]21	0.8
C(#C[C@@H]1C[C@@H]2CNCN[C@@]23CNC[C@@H]13)[C@@H]1CCC[C@H]2CSCC[C@@H]21	0.0
C(#C[C@@H]1C[C@H]2CNCN[C@]23CNC[C@H]13)[C@@H]1CCC[C@H]2CSCC[C@H]21	6.4
C(#C[C@@H]1C[C@@H]2CNCN[C@]23CNC[C@@H]13)[C@@H]1CCC[C@@H]2CSCC[C@H]21	37.3